Molecules relaxed and distorted, calculated positions (Å). Atoms in the order of the SMILES, hydrogens last

**C#CC/C=C/C=C\C=C/Br**

Relaxed:
Positions:
C1 -0.051 -1.268 3.311
C2 0.295 -0.148 3.030
C3 0.711 1.205 2.674
C4 0.648 1.509 1.204
C5 0.251 0.655 0.251
C6 0.215 1.019 -1.151
C7 -0.168 0.225 -2.174
C8 -0.612 -1.144 -2.042
C9 -1.006 -1.944 -3.039
Br10 -1.066 -1.425 -4.848
H11 -0.354 -2.252 3.572
H12 1.731 1.369 3.031
H13 0.088 1.921 3.216
H14 0.954 2.512 0.925
H15 -0.052 -0.342 0.545
H16 0.527 2.029 -1.388
H17 -0.148 0.632 -3.176
H18 -0.635 -1.589 -1.056
H19 -1.328 -2.961 -2.888

3233 meV higher:
Positions:
C1 -0.047 -1.356 3.301
C2 0.277 -0.066 3.073
C3 0.693 1.165 2.705
C4 0.640 1.462 1.190
C5 0.197 0.720 0.234
C6 0.191 1.031 -0.992
C7 -0.110 0.236 -2.102
C8 -0.664 -1.089 -2.104
C9 -0.966 -1.965 -3.126
Br10 -1.061 -1.406 -4.802
H11 -0.287 -2.331 3.526
H12 1.725 1.307 2.996
H13 0.021 1.889 3.090
H14 1.011 2.460 0.908
H15 -0.128 -0.355 0.528
H16 0.456 2.014 -1.419
H17 -0.212 0.650 -3.170
H18 -0.652 -1.518 -1.109
H19 -1.429 -3.107 -2.849

**CC(=O)/C=C\[C@@H](Br)C=O**

5119 meV higher:
Positions:
C1 -2.173 -1.807 -0.942
C2 -1.238 -0.664 -0.443
O3 -1.743 0.331 -0.406
C4 0.160 -0.920 0.087
C5 1.085 -0.159 0.379
C6 0.770 1.356 0.914
Br7 0.272 1.707 2.571
C8 2.133 2.154 0.475
O9 3.020 1.734 -0.007
H10 -1.402 -2.170 -1.769
H11 -2.145 -2.543 -0.365
H12 -2.998 -1.585 -1.284
H13 0.268 -2.106 -0.144
H14 1.881 -0.530 0.833
H15 -0.050 1.680 0.312
H16 1.871 3.321 0.663

Relaxed:
Positions:
C1 -2.027 -1.826 -1.024
C2 -1.263 -0.669 -0.438
O3 -1.758 0.438 -0.341
C4 0.120 -0.980 0.011
C5 1.013 -0.104 0.490
C6 0.798 1.355 0.656
Br7 0.425 1.744 2.547
C8 2.019 2.183 0.331
O9 3.048 1.710 -0.078
H10 -1.487 -2.230 -1.881
H11 -2.105 -2.626 -0.287
H12 -3.017 -1.502 -1.326
H13 0.419 -2.018 -0.068
H14 1.994 -0.458 0.779
H15 -0.081 1.718 0.133
H16 1.901 3.265 0.497

**C=C[C@@H](CN)OC(=O)CC#N**

266 meV higher:
Positions:
C1 0.460 -2.104 -2.121
C2 0.965 -1.283 -1.203
C3 0.135 -0.912 0.023
C4 0.992 -1.090 1.299
N5 0.199 -0.651 2.438
O6 -0.031 0.563 -0.027
C7 -1.138 0.958 -0.652
O8 -1.928 0.249 -1.210
C9 -1.278 2.472 -0.606
C10 -0.703 3.071 0.595
N11 -0.256 3.536 1.553
H12 1.031 -2.398 -2.990
H13 -0.545 -2.492 -2.026
H14 1.964 -0.878 -1.314
H15 -0.752 -1.371 0.071
H16 1.181 -2.159 1.388
H17 1.961 -0.587 1.206
H18 0.647 -0.917 3.303
H19 0.129 0.358 2.442
H20 -0.776 2.879 -1.484
H21 -2.334 2.715 -0.681

Relaxed:
Positions:
C1 0.460 -2.104 -2.121
C2 0.965 -1.283 -1.203
C3 0.213 -0.873 0.019
C4 0.992 -1.090 1.299
N5 0.199 -0.651 2.438
O6 -0.031 0.563 -0.027
C7 -1.138 0.958 -0.652
O8 -1.928 0.249 -1.210
C9 -1.278 2.472 -0.606
C10 -0.703 3.071 0.595
N11 -0.256 3.536 1.553
H12 1.031 -2.398 -2.990
H13 -0.545 -2.492 -2.026
H14 1.964 -0.878 -1.314
H15 -0.752 -1.371 0.071
H16 1.181 -2.159 1.388
H17 1.961 -0.587 1.206
H18 0.647 -0.917 3.303
H19 0.129 0.358 2.442
H20 -0.776 2.879 -1.484
H21 -2.334 2.715 -0.681

**CN(/C=C\CCl)CC1CC1**

Relaxed:
Positions:
C1 -0.546 -1.143 -0.854
N2 -0.012 -0.795 0.444
C3 -0.818 -0.407 1.481
C4 -2.160 -0.295 1.594
C5 -3.207 -0.457 0.560
Cl6 -3.850 -2.162 0.465
C7 1.361 -0.324 0.464
C8 1.551 1.055 -0.114
C9 2.907 1.441 -0.630
C10 1.772 1.217 -1.590
H11 0.223 -1.682 -1.407
H12 -1.402 -1.803 -0.733
H13 -0.838 -0.271 -1.445
H14 -0.245 -0.195 2.377
H15 -2.517 -0.093 2.594
H16 -2.877 -0.224 -0.443
H17 -4.078 0.144 0.793
H18 1.706 -0.347 1.498
H19 1.974 -1.034 -0.100
H20 0.980 1.832 0.377
H21 3.245 2.453 -0.468
H22 3.683 0.691 -0.591
H23 1.800 0.321 -2.193
H24 1.345 2.079 -2.079

1497 meV higher:
Positions:
C1 -0.573 -1.077 -0.819
N2 -0.008 -0.802 0.396
C3 -0.840 -0.372 1.522
C4 -2.167 -0.349 1.568
C5 -3.202 -0.410 0.503
Cl6 -3.815 -2.162 0.518
C7 1.327 -0.304 0.479
C8 1.576 1.086 -0.154
C9 2.910 1.425 -0.633
C10 1.738 1.248 -1.539
H11 0.219 -1.708 -1.395
H12 -1.392 -1.839 -0.740
H13 -0.786 -0.310 -1.447
H14 -0.249 -0.176 2.353
H15 -2.500 -0.132 2.620
H16 -2.867 -0.220 -0.405
H17 -4.121 0.126 0.784
H18 1.699 -0.372 1.526
H19 1.980 -1.045 -0.099
H20 1.016 1.866 0.404
H21 3.183 2.430 -0.458
H22 3.661 0.772 -0.549
H23 1.871 0.331 -2.148
H24 1.439 2.083 -2.129